Calculated reaction energies (gas phase, 298.15 K, ±0.017 to 0.05 eV)

| reaction | type | heat of reaction (eV) | ΔG (eV) | log10 K |
| --- | --- | --- | --- | --- |
| CC(=O)C=CC=NOC(F)(F)F + water, O ⇌ CC(=O)CC(O)C=NOC(F)(F)F | addition of water to the C=C bond | -0.390 | 0.134 | -2.3 |
| CC(=O)C=CC=NOC(F)(F)F + water, O ⇌ CC(=O)C(O)CC=NOC(F)(F)F | addition of water to the C=C bond | -0.402 | 0.113 | -1.9 |
| CC(=O)C=CC=NOC(F)(F)F + bromine, BrBr ⇌ CC(=O)C(Br)C(Br)C=NOC(F)(F)F | addition of bromine to the C=C bond | -0.890 | -0.371 | 6.3 |
| CC(=O)C=CC=NOC(F)(F)F + hydrogen chloride, Cl ⇌ CC(=O)C(Cl)CC=NOC(F)(F)F | addition of hydrogen chloride to the C=C bond | -0.446 | 0.034 | -0.6 |
| CC(=O)C=CC=NOC(F)(F)F + water, O ⇌ CC(O)(O)C=CC=NOC(F)(F)F | hydration of the carbonyl group | -0.178 | 0.335 | -5.7 |
| CC(=O)C=CC=NOC(F)(F)F + hydrogen cyanide, C#N ⇌ CC(O)(C#N)C=CC=NOC(F)(F)F | addition of hydrogen cyanide to the carbonyl group | -0.352 | 0.149 | -2.5 |
| CC(=O)C=CC=NOC(F)(F)F + methanol, CO ⇌ COC(C)(O)C=CC=NOC(F)(F)F | addition of methanol to the carbonyl group | -0.324 | 0.259 | -4.4 |
| CC(=O)C=CC=NOC(F)(F)F + methylamine, CN ⇌ CN=C(C)C=CC=NOC(F)(F)F + water, O | imine formation with methylamine | -0.111 | -0.072 | 1.2 |
| BrC=C=CBr + hydrogen chloride, Cl ⇌ ClC=C=CBr + hydrogen bromide, Br | exchange of bromine for chlorine | 0.095 | 0.077 | -1.3 |
| BrC=C=CBr + bromine, BrBr ⇌ BrC=C(Br)C(Br)Br | addition of bromine to the C=C bond | -1.537 | -1.032 | 17.4 |
| BrC=C=CBr + 1,3-butadiene, C=CC=C ⇌ BrC=C1CC=CCC1Br | Diels-Alder reaction with 1,3-butadiene | -2.548 | -1.906 | 32.2 |
| BrC=C=CBr + water, O ⇌ OC(=CBr)CBr | addition of water to the C=C bond | -1.374 | -0.880 | 14.9 |
| BrC=C=CBr + hydrogen chloride, Cl ⇌ ClC(Br)C=CBr | addition of hydrogen chloride to the C=C bond | -1.118 | -0.647 | 10.9 |
| BrC=C=CBr + hydrogen chloride, Cl ⇌ ClC(=CBr)CBr | addition of hydrogen chloride to the C=C bond | -1.227 | -0.757 | 12.8 |
| BrC=C=CBr + water, O ⇌ OC(Br)C=CBr | addition of water to the C=C bond | -1.155 | -0.658 | 11.1 |
| BrC=C=CBr + hydrogen, [H][H] ⇌ BrC=CCBr | hydrogenation of the C=C bond | -1.941 | -1.558 | 26.3 |
| CC1CCN=N1 + chlorine, ClCl ⇌ CC1N=NCC1Cl + hydrogen chloride, Cl | chlorination of a saturated carbon | -1.245 | -1.216 | 20.6 |
| CC1CCN=N1 + chlorine, ClCl ⇌ ClCC1CCN=N1 + hydrogen chloride, Cl | chlorination of a saturated carbon | -1.201 | -1.172 | 19.8 |
| c1coc(-c2cc[nH]n2)c1 + chlorine, ClCl ⇌ Clc1ccc(-c2cc[nH]n2)o1 + hydrogen chloride, Cl | chlorination of the aromatic ring | -1.155 | -1.134 | 19.2 |
| c1coc(-c2cc[nH]n2)c1 + nitric acid, O[N+](=O)[O-] ⇌ O=[N+]([O-])c1ccc(-c2cc[nH]n2)o1 + water, O | nitration of the aromatic ring with nitric acid | -1.150 | -1.090 | 18.4 |
| c1coc(-c2cc[nH]n2)c1 + nitric acid, O[N+](=O)[O-] ⇌ O=[N+]([O-])c1c[nH]nc1-c1ccco1 + water, O | nitration of the aromatic ring with nitric acid | -1.055 | -0.976 | 16.5 |
| c1coc(-c2cc[nH]n2)c1 + chlorine, ClCl ⇌ Clc1coc(-c2cc[nH]n2)c1 + hydrogen chloride, Cl | chlorination of the aromatic ring | -1.136 | -1.116 | 18.9 |
| COCC1NC(=O)NC1=O + chlorine, ClCl ⇌ O=C1NC(=O)C(COCCl)N1 + hydrogen chloride, Cl | chlorination of a saturated carbon | -1.350 | -1.324 | 22.4 |
| COCC1NC(=O)NC1=O + chlorine, ClCl ⇌ COC(Cl)C1NC(=O)NC1=O + hydrogen chloride, Cl | chlorination of a saturated carbon | -1.434 | -1.393 | 23.5 |
| COCC1NC(=O)NC1=O + methane, C ⇌ CC1NC(=O)NC1=O + dimethyl ether, COC | exchange of groups with methane | 0.245 | 0.174 | -2.9 |
| C(=CC1CCCCO1)c1cccc2cnccc12 + chlorine, ClCl ⇌ ClC1CCCC(C=Cc2cccc3cnccc23)O1 + hydrogen chloride, Cl | chlorination of a saturated carbon | -1.459 | -1.423 | 24.1 |
| C(=CC1CCCCO1)c1cccc2cnccc12 + hydrogen chloride, Cl ⇌ ClC(Cc1cccc2cnccc12)C1CCCCO1 | addition of hydrogen chloride to the C=C bond | -0.656 | -0.164 | 2.8 |
| C(=CC1CCCCO1)c1cccc2cnccc12 + hydrogen bromide, Br ⇌ BrC(CC1CCCCO1)c1cccc2cnccc12 | addition of hydrogen bromide to the C=C bond | -0.718 | -0.221 | 3.7 |
| C(=CC1CCCCO1)c1cccc2cnccc12 + hydrogen, [H][H] ⇌ c1cc(CCC2CCCCO2)c2ccncc2c1 | hydrogenation of the C=C bond | -1.271 | -0.862 | 14.6 |
| C(=CC1CCCCO1)c1cccc2cnccc12 + chlorine, ClCl ⇌ Clc1nccc2c(C=CC3CCCCO3)cccc12 + hydrogen chloride, Cl | chlorination of the aromatic ring | -1.351 | -1.314 | 22.2 |
| C(=CC1CCCCO1)c1cccc2cnccc12 + nitric acid, O[N+](=O)[O-] ⇌ O=[N+]([O-])c1nccc2c(C=CC3CCCCO3)cccc12 + water, O | nitration of the aromatic ring with nitric acid | -1.164 | -1.096 | 18.5 |
| C(=CC1CCCCO1)c1cccc2cnccc12 + methane, C ⇌ C=Cc1cccc2cnccc12 + CC1CCCCO1 | exchange of groups with methane | 0.193 | 0.085 | -1.4 |
| C(=CC1CCCCO1)c1cccc2cnccc12 + water, O ⇌ OC(CC1CCCCO1)c1cccc2cnccc12 | addition of water to the C=C bond | -0.382 | 0.136 | -2.3 |
| Cc1ccc(C2CNC2=O)cc1 + chlorine, ClCl ⇌ Cc1ccc(C2(Cl)CNC2=O)cc1 + hydrogen chloride, Cl | chlorination of a saturated carbon | -1.222 | -1.191 | 20.1 |
| Cc1ccc(C2CNC2=O)cc1 + nitric acid, O[N+](=O)[O-] ⇌ Cc1ccc(C2CNC2=O)c([N+](=O)[O-])c1 + water, O | nitration of the aromatic ring with nitric acid | -1.292 | -1.211 | 20.5 |
| Cc1ccc(C2CNC2=O)cc1 + chlorine, ClCl ⇌ Cc1ccc(C2C(=O)NC2Cl)cc1 + hydrogen chloride, Cl | chlorination of a saturated carbon | -1.375 | -1.350 | 22.8 |
| Cc1ccc(C2CNC2=O)cc1 + chlorine, ClCl ⇌ Cc1ccc(C2CNC2=O)cc1Cl + hydrogen chloride, Cl | chlorination of the aromatic ring | -1.318 | -1.263 | 21.4 |
| Cc1ccc(C2CNC2=O)cc1 + nitric acid, O[N+](=O)[O-] ⇌ Cc1ccc(C2CNC2=O)cc1[N+](=O)[O-] + water, O | nitration of the aromatic ring with nitric acid | -1.263 | -1.157 | 19.6 |
| Cc1ccc(C2CNC2=O)cc1 + chlorine, ClCl ⇌ Cc1ccc(C2CNC2=O)c(Cl)c1 + hydrogen chloride, Cl | chlorination of the aromatic ring | -1.343 | -1.309 | 22.1 |